## Computed bond lengths and angles (gas phase, atoms numbered as in the SMILES, hydrogens last)

### OB(O)COCOC[C@H]1CO1

bond,length (Å)
O1-B2,1.359
B2-O3,1.358
B2-C4,1.579
C4-O5,1.431
O5-C6,1.397
C6-O7,1.404
O7-C8,1.419
C8-C9,1.497
C9-C10,1.461
C10-O11,1.428
O11-C9,1.434

angle,value (degrees)
O1-B2-O3,120.4
O1-B2-C4,119.1
O3-B2-C4,120.4
B2-C4-O5,107.6
C4-O5-C6,113.5
O5-C6-O7,112.6
C6-O7-C8,113.3
O7-C8-C9,112.1
C8-C9-C10,120.8
C8-C9-O11,116.4
C10-C9-O11,59.1
C9-C10-O11,59.5
C10-O11-C9,61.4

### Nc1cc(S[C@H]2CCSC2)ccc1OC(F)(F)F

bond,length (Å)
N1-C2,1.384
C2:C3,1.399
C3:C4,1.389
C4-S5,1.771
S5-C6,1.812
C6-C7,1.524
C7-C8,1.525
C8-S9,1.830
S9-C10,1.821
C4:C11,1.396
C11:C12,1.387
C12:C13,1.385
C13-O14,1.404
O14-C15,1.348
C15-F16,1.320
C15-F17,1.331
C15-F18,1.337
C13:C2,1.394
C10-C6,1.519

angle,value (degrees)
N1-C2-C3,121.2
N1-C2-C13,121.3
C3-C2-C13,117.3
C2-C3-C4,121.1
C3-C4-S5,118.4
C3-C4-C11,120.3
S5-C4-C11,121.3
C4-S5-C6,100.6
S5-C6-C7,109.7
S5-C6-C10,113.5
C7-C6-C10,105.7
C6-C7-C8,105.9
C7-C8-S9,106.5
C8-S9-C10,93.9

### Clc1cccc(CCC2CC2)c1

bond,length (Å)
Cl1-C2,1.734
C2:C3,1.387
C3:C4,1.391
C4:C5,1.389
C5:C6,1.396
C6-C7,1.504
C7-C8,1.533
C8-C9,1.505
C9-C10,1.502
C10-C11,1.507
C6:C12,1.393
C12:C2,1.389
C11-C9,1.500

angle,value (degrees)
Cl1-C2-C3,119.3
Cl1-C2-C12,119.1
C3-C2-C12,121.6
C2-C3-C4,118.5
C3-C4-C5,120.5
C4-C5-C6,120.8
C5-C6-C7,120.5
C5-C6-C12,118.8
C7-C6-C12,120.7
C6-C7-C8,112.2
C7-C8-C9,112.7
C8-C9-C10,118.8
C8-C9-C11,119.8
C10-C9-C11,60.3

### CP(C)N[C@H]1CNC[C@H](N)[C@H]1N(N)CO

bond,length (Å)
C1-P2,1.837
P2-C3,1.838
P2-N4,1.707
N4-C5,1.463
C5-C6,1.522
C6-N7,1.454
N7-C8,1.449
C8-C9,1.540
C9-N10,1.476
C9-C11,1.532
C11-N12,1.473
N12-N13,1.431
N12-C14,1.446
C14-O15,1.408
C11-C5,1.542

angle,value (degrees)
C1-P2-C3,98.7
C1-P2-N4,103.7
C3-P2-N4,104.8
P2-N4-C5,126.2
N4-C5-C6,111.1
N4-C5-C11,107.9
C6-C5-C11,110.2
C5-C6-N7,112.7
C6-N7-C8,109.1
N7-C8-C9,117.0
C8-C9-N10,109.1
C8-C9-C11,111.2
N10-C9-C11,110.7
C9-C11-N12,114.1

### CP(C)N[C@H]1CNC[C@H](N)[C@@H]1N(N)CO

bond,length (Å)
C1-P2,1.830
P2-C3,1.838
P2-N4,1.723
N4-C5,1.471
C5-C6,1.537
C6-N7,1.450
N7-C8,1.456
C8-C9,1.524
C9-N10,1.461
C9-C11,1.543
C11-N12,1.471
N12-N13,1.427
N12-C14,1.442
C14-O15,1.414
C11-C5,1.536

angle,value (degrees)
C1-P2-C3,97.7
C1-P2-N4,99.0
C3-P2-N4,103.4
P2-N4-C5,118.3
N4-C5-C6,110.1
N4-C5-C11,111.2
C6-C5-C11,111.0
C5-C6-N7,116.2
C6-N7-C8,110.9
N7-C8-C9,113.3
C8-C9-N10,109.2
C8-C9-C11,110.2
N10-C9-C11,115.3
C9-C11-N12,109.7